Heats of reaction, calculated (isolated molecules, 298.15 K, from a machine-learned potential, ±0.6 kcal/mol)

| reaction | ΔH (kcal/mol) | Gibbs energy of reaction (kcal/mol) |
| --- | --- | --- |
| C=CC=C(CC)C(=O)CC + Br → C=CC(Br)C(CC)C(=O)CC | -10.0 | 1.0 |